Conformers of CC(C)c1ccc(C(=O)Oc2nnc[nH]2)c(N)c1, calculated (gas phase, atoms numbered as in the SMILES, hydrogens last, ±0.4 kJ/mol)

{"conformer": "1", "shape": "C1-C2-C4-C5 63°; C6-C7-C8-O9 179°; C7-C8-O10-C11 -180°; C8-O10-C11-N12 -176°; C7-C16-N17-H30 12°; hydrogen bond N15-H···O9 2.04 Å; hydrogen bond N17-H···O9 1.96 Å", "relative_energy_kj_per_mol": 0.0}
{"conformer": "2", "shape": "C1-C2-C4-C5 -121°; C6-C7-C8-O9 -177°; C7-C8-O10-C11 -178°; C8-O10-C11-N12 176°; C7-C16-N17-H30 -165°; hydrogen bond N15-H···O9 2.04 Å; hydrogen bond N17-H···O9 1.96 Å", "relative_energy_kj_per_mol": 1.2}
{"conformer": "3", "shape": "C1-C2-C4-C5 -107°; C6-C7-C8-O9 4°; C7-C8-O10-C11 180°; C8-O10-C11-N12 -178°; C7-C16-N17-H30 -167°; hydrogen bond N15-H···O9 2.04 Å", "relative_energy_kj_per_mol": 8.2}